Distorted molecules, calculated forces (eV/Å, ±0.009) and positions (Å). Atoms in the order of the SMILES, hydrogens last

O=C/C(=C/CO)C1CC1

Energy above the relaxed shape: 2.02 eV

O1: force (0.48, -3.95, 3.30); at (2.23, -2.02, 0.58)
C2: force (0.92, 3.93, -4.16); at (1.98, -1.12, -0.10)
C3: force (-0.41, -3.04, 4.19); at (0.74, -0.39, -0.26)
C4: force (1.66, 2.30, -1.29); at (0.63, 0.59, -1.11)
C5: force (-1.99, -2.17, -0.47); at (-0.55, 1.43, -1.30)
O6: force (-1.74, -3.84, -4.43); at (-0.59, 1.81, -2.63)
C7: force (-3.61, 0.18, -5.61); at (-0.19, -0.99, 0.78)
C8: force (1.79, 2.44, -0.03); at (-1.29, -0.08, 1.40)
C9: force (1.94, 1.13, 1.34); at (-0.27, -0.78, 2.18)
H10: force (0.93, 0.17, -0.52); at (2.74, -0.69, -0.75)
H11: force (-1.14, -0.85, 0.89); at (1.52, 0.93, -1.74)
H12: force (0.91, 0.55, -0.30); at (-1.49, 0.88, -0.98)
H13: force (0.44, 2.05, 1.99); at (-0.56, 2.35, -0.86)
H14: force (1.21, 4.01, 2.11); at (-0.86, 0.88, -3.19)
H15: force (0.66, 0.77, 0.91); at (-0.64, -1.92, 0.34)
H16: force (-1.22, -0.85, -0.13); at (-2.31, -0.26, 1.52)
H17: force (-0.28, -1.49, -0.28); at (-1.08, 1.03, 1.37)
H18: force (-0.19, -0.02, 0.92); at (0.58, -0.20, 2.49)
H19: force (-0.35, -1.32, 1.57); at (-0.50, -1.66, 2.66)

Bond to hydrogen, length, relaxed length, force on H away from its neighbour:
C2–H10 1.09 1.10 1.03
C4–H11 1.14 1.09 -1.63
C5–H12 1.14 1.09 -1.10
C5–H13 1.02 1.09 2.70
O6–H14 1.12 0.96 -4.68
C7–H15 1.12 1.08 -1.26
C8–H16 1.04 1.08 1.33
C8–H17 1.13 1.08 -1.51
C9–H18 1.07 1.07 0.10
C9–H19 1.03 1.08 1.94

OCCC/C=C/c1ccc(C(F)(F)F)cc1

Energy above the relaxed shape: 5.93 eV

O1: force (-3.62, -4.37, -1.21); at (-0.74, 3.43, -2.23)
C2: force (-1.04, 2.84, -0.54); at (-0.20, 2.21, -2.95)
C3: force (-0.17, 7.07, 0.68); at (-1.33, 1.30, -3.47)
C4: force (-4.18, -2.99, 4.67); at (-2.06, 0.88, -2.34)
C5: force (0.78, -4.89, -5.32); at (-1.31, 0.06, -1.26)
C6: force (1.71, 0.00, 0.71); at (-1.06, 0.31, -0.01)
C7: force (-1.62, 1.57, 1.30); at (-0.14, -0.38, 0.90)
C8: force (-4.23, 5.24, -5.88); at (0.26, 0.19, 2.13)
C9: force (6.86, -3.12, 7.72); at (1.01, -0.45, 2.92)
C10: force (-8.98, 4.29, -9.07); at (1.62, -1.79, 2.92)
C11: force (6.02, 1.34, 4.06); at (2.34, -2.57, 3.73)
F12: force (0.18, -2.51, -1.14); at (2.40, -1.79, 4.95)
F13: force (-2.33, -0.89, 1.18); at (3.73, -2.49, 3.24)
F14: force (0.11, 0.35, 0.31); at (2.04, -3.82, 3.91)
C15: force (6.28, -6.62, 3.96); at (0.95, -2.30, 1.71)
C16: force (-4.82, -1.30, -7.21); at (0.23, -1.68, 0.84)
H17: force (3.33, 2.40, 0.56); at (-0.04, 3.98, -2.09)
H18: force (0.88, -1.00, 0.64); at (0.46, 1.76, -2.27)
H19: force (0.62, -0.52, -0.58); at (0.32, 2.70, -3.76)
H20: force (2.12, -3.90, -2.70); at (-0.99, 0.54, -3.99)
H21: force (0.46, -0.93, 0.92); at (-1.93, 1.96, -4.18)
H22: force (0.28, 1.30, -0.66); at (-2.57, 1.57, -1.68)
H23: force (1.34, 0.25, 0.06); at (-2.99, 0.27, -2.62)
H24: force (-0.97, 2.82, 1.40); at (-0.90, -1.03, -1.74)
H25: force (-0.56, 1.84, 1.53); at (-1.30, 1.31, 0.15)
H26: force (0.52, -1.98, 0.51); at (0.00, 1.31, 2.22)
H27: force (0.01, 0.42, 0.86); at (1.38, 0.13, 3.74)
H28: force (-1.25, 2.03, 0.31); at (1.31, -3.40, 1.47)
H29: force (2.25, 1.26, 2.95); at (-0.36, -2.27, -0.15)

Bond to hydrogen, length, relaxed length, force on H away from its neighbour:
O1–H17 0.90 0.95 4.14
C2–H18 1.05 1.10 1.40
C2–H19 1.08 1.09 0.50
C3–H20 0.98 1.09 5.18
C3–H21 1.14 1.10 -1.35
C4–H22 1.08 1.08 0.29
C4–H23 1.15 1.09 -1.23
C5–H24 1.26 1.08 -3.29
C6–H25 1.04 1.08 2.13
C8–H26 1.15 1.08 -2.00
C9–H27 1.07 1.08 0.89
C15–H28 1.18 1.09 -2.33
C16–H29 1.29 1.08 -3.86